## Isomers of C5H7F3O (calculated, isolated molecules, 298.15 K, from a machine-learned potential, ±0.19 kcal/mol)

isomer,ΔH relative to the lowest isomer listed (kcal/mol)
C[C@H]1C[C@@H]1OC(F)(F)F,0.0
C[C@H]1C[C@H]1OC(F)(F)F,0.6